Calculated proton affinities (isolated molecules, 298.15 K, machine-learned potential, ±0.5 kcal/mol)

**CCC(C)B(O)O**

ion formed: atom, proton affinity (kcal/mol)
CCC(C)B(O)[OH2+]: O, 185.0

**O=CC1CC(C(=O)O)C(=O)O1**

O=CC1CC(C(=O)O)C(=[OH+])O1: O, 199.4
O=CC1CC(C(O)=[OH+])C(=O)O1: O, 195.3
O=CC1CC(C(=O)O)C(=O)[OH+]1: O, 181.2

**CCc1ncc(C(=O)OC)cn1**

CCc1ncc(C(=O)OC)c[nH+]1: N, 217.6
CCc1ncc(C(=[OH+])OC)cn1: O, 194.9